**Electron affinities of radicals, calculated (isolated molecules, 298.15 K, from a machine-learned potential, ±0.5 kcal/mol)**

radical: anion | electron affinity (kcal/mol)
N#C[C](O)C(=O)OCCN: N#C[C-](O)C(=O)OCCN | 53.6
N#CC([O])C(=O)OCCN: N#CC([O-])C(=O)OCCN | 80.2
N#CC(O)C(=O)OCC[NH]: N#CC(O)C(=O)OCC[NH-] | 33.8